## Computed geometry and vibrations (isolated molecules, Å, at the energy minimum)

### CO[C@@H]1[C@@H](C(N)=O)S[C@H](N)[C@@](N)(/C=N/O)[C@H]1N/C=N\O, C9H18N6O4S

Frequencies (harmonic, cm-1): 32, 38, 48, 55, 67, 96, 108, 120, 129, 152, 159, 174, 194, 209, 215, 240, 264, 282, 292, 296, 307, 317, 324, 340, 349, 365, 390, 396, 400, 449, 475, 495, 527, 539, 548, 577, 610, 629, 645, 668, 697, 764, 784, 859, 867, 899, 902, 910, 935, 945, 950, 968, 981, 1023, 1071, 1096, 1110, 1120, 1129, 1145, 1168, 1178, 1188, 1191, 1221, 1226, 1234, 1278, 1294, 1313, 1323, 1329, 1338, 1344, 1362, 1385, 1394, 1422, 1436, 1449, 1482, 1504, 1508, 1523, 1621, 1631, 1635, 1709, 1724, 1770, 2967, 3031, 3074, 3079, 3082, 3101, 3108, 3141, 3250, 3478, 3489, 3567, 3595, 3599, 3613, 3736, 3836, 3866
Zero-point energy: 192.2 kcal/mol
Entropy at 298.15 K (vibrations below 60 cm^-1 counted as 60): 640.9 J/(mol K)
Rotational constants (GHz): 0.379, 0.272, 0.221

38
C9H18N6O4S
C 1.4034 2.5731 1.0367
O 1.0426 1.8842 -0.1539
C 0.7595 0.5055 0.0157
C 1.7001 -0.2181 -0.9420
C 3.1465 -0.0744 -0.4829
N 4.0654 -0.2402 -1.4687
O 3.4515 0.1643 0.6681
S 1.3879 -2.0019 -1.1023
C -0.3517 -1.8944 -1.5814
N -0.5076 -1.2202 -2.8529
C -1.1771 -1.1751 -0.4875
N -2.5637 -1.1347 -0.9655
C -1.0860 -2.0281 0.7532
N -0.5962 -1.6362 1.8567
O -0.6721 -2.6511 2.8179
C -0.7101 0.2954 -0.3740
N -1.6397 1.1191 0.3880
C -1.6126 1.2572 1.7503
N -2.1574 2.2156 2.4072
O -2.7441 3.1304 1.4876
H 0.5524 2.6689 1.7129
H 1.7239 3.5645 0.7281
H 2.2255 2.0648 1.5394
H 0.9591 0.1859 1.0384
H 1.5795 0.2297 -1.9291
H 3.7912 -0.5968 -2.3647
H 5.0311 -0.2961 -1.2001
H -0.6753 -2.9442 -1.5939
H -1.4969 -1.0786 -3.0243
H -0.1176 -1.7819 -3.5965
H -3.0830 -0.4798 -0.3914
H -3.0009 -2.0437 -0.8700
H -1.4733 -3.0449 0.6695
H -0.2373 -2.2572 3.5779
H -0.7907 0.6710 -1.3941
H -1.9197 1.9674 -0.0764
H -1.1285 0.4893 2.3308
H -3.0780 3.8113 2.0730

### Nc1ccc(Cl)nc1, C5H5ClN2

Frequencies (harmonic, cm-1): 116, 257, 264, 333, 389, 408, 424, 509, 613, 642, 673, 743, 840, 851, 916, 967, 1035, 1100, 1142, 1161, 1280, 1311, 1317, 1441, 1505, 1620, 1640, 1669, 3162, 3184, 3226, 3570, 3672
Zero-point energy: 60.0 kcal/mol
Entropy at 298.15 K (vibrations below 60 cm^-1 counted as 60): 345.4 J/(mol K)
Rotational constants (GHz): 5.831, 1.012, 0.863

13
C5H5ClN2
N 0.3422 -1.7733 1.3151
C 0.0607 -0.6918 0.4834
C 1.0233 0.2731 0.1841
C 0.7127 1.2912 -0.6995
C -0.5614 1.3031 -1.2575
Cl -0.9777 2.5660 -2.3712
N -1.4904 0.4075 -0.9939
C -1.1812 -0.5690 -0.1390
H 1.0680 -1.6039 1.9908
H -0.4669 -2.1910 1.7434
H 2.0043 0.2245 0.6378
H 1.4285 2.0572 -0.9525
H -1.9622 -1.2936 0.0590

### Cc1ccc(C(=O)C(=O)[S@@](C)=O)cc1, C10H10O3S

Frequencies (harmonic, cm-1): 18, 25, 38, 67, 98, 119, 159, 193, 225, 236, 251, 272, 328, 350, 386, 407, 424, 451, 494, 600, 641, 669, 685, 712, 740, 782, 830, 855, 861, 953, 968, 985, 1002, 1012, 1038, 1064, 1082, 1137, 1143, 1206, 1244, 1302, 1325, 1334, 1344, 1418, 1441, 1460, 1478, 1497, 1498, 1548, 1614, 1656, 1705, 1788, 3042, 3048, 3111, 3135, 3155, 3165, 3181, 3185, 3208, 3226
Zero-point energy: 112.4 kcal/mol
Entropy at 298.15 K (vibrations below 60 cm^-1 counted as 60): 505.3 J/(mol K)
Rotational constants (GHz): 1.744, 0.287, 0.267

24
C10H10O3S
C 1.5216 -3.9480 0.2166
C 0.9994 -2.5681 -0.0567
C 1.4845 -1.4670 0.6462
C 1.0259 -0.1838 0.3764
C 0.0540 0.0125 -0.6070
C -0.5152 1.3364 -0.9135
O -1.4629 1.5103 -1.6573
C 0.0653 2.6062 -0.2842
O 1.2047 2.7873 0.0262
S -1.1339 4.0317 -0.1700
C -2.2132 3.1700 0.9998
O -0.4112 5.0702 0.5835
C -0.4447 -1.0884 -1.3131
C 0.0277 -2.3590 -1.0414
H 2.3295 -4.1925 -0.4740
H 0.7401 -4.6943 0.0876
H 1.9136 -4.0272 1.2282
H 2.2321 -1.6134 1.4142
H 1.4253 0.6550 0.9252
H -2.6900 2.3258 0.5077
H -1.6294 2.8646 1.8659
H -2.9596 3.9017 1.2970
H -1.2024 -0.9243 -2.0659
H -0.3615 -3.2054 -1.5916